## Reaction enthalpies from bond strengths (computed, gas phase, 298.15 K, bond dissociation enthalpies in kJ/mol, ±2 kJ/mol)

CC(C)(C)C(Cl)CO + hydrogen sulfide (S) -> CC(C)(C)S + OCCCl
Broken: C-C in CC(C)(C)C(Cl)CO 358.9, S-H in hydrogen sulfide (S) 380.5
Formed: C-S in CC(C)(C)S 305.4, C-H in OCCCl 414.8
ΔH = 739.4 - 720.2 = 19.2 kJ/mol

CC(C)C(Cl)Cc1ccccc1 + hydrogen ([H][H]) -> CC(C)C(C)Cl + benzene (c1ccccc1)
Broken: C-C in CC(C)C(Cl)Cc1ccccc1 431.6, H-H in hydrogen ([H][H]) 435.4
Formed: C-H in CC(C)C(C)Cl 425.3, C-H in benzene (c1ccccc1) 471.0
ΔH = 867.0 - 896.3 = -29.3 kJ/mol